Reaction enthalpies from bond strengths, calculated (gas phase, 298.15 K, bond dissociation enthalpies in kJ/mol, from a machine-learned potential, ±2 kJ/mol):

C=CC(OC=CS)S(C)=O + methane (C) -> dimethyl sulfoxide (CS(C)=O) + C=CCOC=CS
Broken: S-C in C=CC(OC=CS)S(C)=O 154.4, C-H in methane (C) 438.0
Formed: S-C in dimethyl sulfoxide (CS(C)=O) 227.0, C-H in C=CCOC=CS 346.0
ΔH = 592.4 - 573.0 = 19.4 kJ/mol

C=CC(OC=CS)c1ccc(F)cc1 + hydrogen ([H][H]) -> C=CCOC=CS + fluorobenzene (Fc1ccccc1)
Broken: C-C in C=CC(OC=CS)c1ccc(F)cc1 363.0, H-H in hydrogen ([H][H]) 435.4
Formed: C-H in C=CCOC=CS 346.0, C-H in fluorobenzene (Fc1ccccc1) 475.6
ΔH = 798.4 - 821.6 = -23.2 kJ/mol

C=CC(OC=C[SiH3])c1ccc(Cl)cc1 + hydrogen ([H][H]) -> OC=C[SiH3] + C=CCc1ccc(Cl)cc1
Broken: O-C in C=CC(OC=C[SiH3])c1ccc(Cl)cc1 188.1, H-H in hydrogen ([H][H]) 435.4
Formed: O-H in OC=C[SiH3] 362.2, C-H in C=CCc1ccc(Cl)cc1 327.2
ΔH = 623.5 - 689.4 = -65.9 kJ/mol